## Conformers, calculated (isolated molecules, atoms numbered as in the SMILES, hydrogens last, from a machine-learned potential, ±0.1 kcal/mol)

### CC(=O)[C@@H]1CC[C@@H](N)[C@H]1NC(=O)c1onnc1[C@@H](Cl)[N+](=O)[O-]

conformer: shape | energy above the lowest (kcal/mol)
1: C1-C2-C4-C5 -106°; C6-C7-N8-H32 -80°; C7-C9-N10-C11 179°; C9-N10-C11-O12 5°; N10-C11-C13-O14 -7° | 0.00
2: C1-C2-C4-C5 -107°; C6-C7-N8-H32 -81°; C7-C9-N10-C11 -178°; C9-N10-C11-O12 3°; N10-C11-C13-O14 -2° | 0.02
3: C1-C2-C4-C5 69°; C6-C7-N8-H32 -81°; C7-C9-N10-C11 -154°; C9-N10-C11-O12 0°; N10-C11-C13-O14 -3° | 2.29
4: C1-C2-C4-C5 -80°; C6-C7-N8-H32 -60°; C7-C9-N10-C11 -86°; C9-N10-C11-O12 1°; N10-C11-C13-O14 -2° | 2.90

### CC(=O)[C@@H]1CC[C@@H](N)[C@H]1NC(=O)c1onnc1[C@H](Cl)[N+](=O)[O-]

1: C1-C2-C4-C5 -108°; C6-C7-N8-H32 -81°; C7-C9-N10-C11 -177°; C9-N10-C11-O12 1°; N10-C11-C13-O14 6° | 0.00
2: C1-C2-C4-C5 -153°; C6-C7-N8-H32 -89°; C7-C9-N10-C11 -141°; C9-N10-C11-O12 -6°; N10-C11-C13-O14 4° | 0.96
3: C1-C2-C4-C5 -89°; C6-C7-N8-H32 -46°; C7-C9-N10-C11 -174°; C9-N10-C11-O12 -4°; N10-C11-C13-O14 1°; hydrogen bond N10-H···N8 2.08 Å | 1.05
4: C1-C2-C4-C5 87°; C6-C7-N8-H32 -35°; C7-C9-N10-C11 -172°; C9-N10-C11-O12 -2°; N10-C11-C13-O14 -1°; hydrogen bond N10-H···N8 2.10 Å | 2.55
5: C1-C2-C4-C5 -58°; C6-C7-N8-H32 39°; C7-C9-N10-C11 59°; C9-N10-C11-O12 -1°; N10-C11-C13-O14 -1° | 3.05

### CC(=O)[C@@H]1CC[C@H](NC(=O)Nc2nc3nc[nH]c3cc2CO)C1

1: C1-C2-C4-C5 -90°; C6-C7-N8-C9 153°; C7-N8-C9-O10 -12°; N8-C9-N11-C12 164°; C9-N11-C12-N13 -119°; hydrogen bond N8-H···O3 2.19 Å; hydrogen bond O22-H···O10 1.89 Å | 0.00
2: C1-C2-C4-C5 -84°; C6-C7-N8-C9 81°; C7-N8-C9-O10 4°; N8-C9-N11-C12 6°; C9-N11-C12-N13 3°; hydrogen bond N8-H···N13 1.93 Å; hydrogen bond N11-H···O22 2.11 Å | 0.05
3: C1-C2-C4-C5 -173°; C6-C7-N8-C9 81°; C7-N8-C9-O10 5°; N8-C9-N11-C12 7°; C9-N11-C12-N13 3°; hydrogen bond N8-H···N13 1.92 Å; hydrogen bond N11-H···O22 2.08 Å | 0.73
4: C1-C2-C4-C5 -167°; C6-C7-N8-C9 168°; C7-N8-C9-O10 -7°; N8-C9-N11-C12 166°; C9-N11-C12-N13 -120°; hydrogen bond O22-H···O10 1.90 Å | 2.12
5: C1-C2-C4-C5 72°; C6-C7-N8-C9 164°; C7-N8-C9-O10 0°; N8-C9-N11-C12 1°; C9-N11-C12-N13 -3°; hydrogen bond N8-H···N13 1.91 Å | 2.47

### CC(=O)[C@@H]1CC[C@@H](OC(F)(F)F)c2cc3cccnc3nc2N1

1: C1-C2-C4-C5 -55°; C6-C7-O8-C9 -116°; C7-O8-C9-F10 -61° | 0.00
2: C1-C2-C4-C5 174°; C6-C7-O8-C9 -131°; C7-O8-C9-F10 63° | 1.81
3: C1-C2-C4-C5 -74°; C6-C7-O8-C9 -145°; C7-O8-C9-F10 -58°; hydrogen bond N23-H···O3 2.11 Å | 2.72
4: C1-C2-C4-C5 170°; C6-C7-O8-C9 -108°; C7-O8-C9-F10 59° | 2.80